Conformers (computed, isolated molecules, atoms numbered as in the SMILES, hydrogens last, ±0.4 kJ/mol)

CC(=O)[SiH2]CCC#N

conformer: shape | relative energy (kJ/mol)
1: C1-C2-Si4-C5 156°; C2-Si4-C5-C6 -45°; Si4-C5-C6-C7 -52° | 0.0
2: C1-C2-Si4-C5 -164°; C2-Si4-C5-C6 51°; Si4-C5-C6-C7 57° | 0.0
3: C1-C2-Si4-C5 -176°; C2-Si4-C5-C6 59°; Si4-C5-C6-C7 61° | 0.2
4: C1-C2-Si4-C5 -177°; C2-Si4-C5-C6 -62°; Si4-C5-C6-C7 -177° | 1.5
5: C1-C2-Si4-C5 -132°; C2-Si4-C5-C6 85°; Si4-C5-C6-C7 -49° | 1.6

O=C(O)[C@@H]1CC[C@@H](C(=O)c2nc(OC(F)(F)F)n[nH]2)CC1

1: O1-C2-O3-H22 -1°; O1-C2-C4-C5 109°; C6-C7-C8-O9 104°; C7-C8-C10-N11 -4°; N11-C12-O13-C14 8°; C2 on C4 equatorial; C8 on C7 equatorial | 0.0
2: O1-C2-O3-H22 1°; O1-C2-C4-C5 18°; C6-C7-C8-O9 20°; C7-C8-C10-N11 4°; N11-C12-O13-C14 6°; C2 on C4 equatorial; C8 on C7 equatorial | 0.1
3: O1-C2-O3-H22 1°; O1-C2-C4-C5 18°; C6-C7-C8-O9 19°; C7-C8-C10-N11 2°; N11-C12-O13-C14 175°; C2 on C4 equatorial; C8 on C7 equatorial | 1.0
4: O1-C2-O3-H22 1°; O1-C2-C4-C5 15°; C6-C7-C8-O9 104°; C7-C8-C10-N11 -4°; N11-C12-O13-C14 178°; C2 on C4 equatorial; C8 on C7 equatorial | 1.1
5: O1-C2-O3-H22 0°; O1-C2-C4-C5 -115°; C6-C7-C8-O9 20°; C7-C8-C10-N11 4°; N11-C12-O13-C14 -7°; C2 on C4 equatorial; C8 on C7 equatorial | 2.9

COC[C@H]([C@H]1CCC[C@@H](S(N)(=O)=O)[C@@H]1Cc1ncno1)[Si](C)(C)C

1: C1-O2-C3-C4 78°; O2-C3-C4-C5 -177°; C3-C4-C5-C6 -58°; C8-C9-S10-N11 75°; C9-S10-N11-H39 -140°; C4 on C5 equatorial; S10 on C9 equatorial; C15 on C14 equatorial; hydrogen bond N11-H···N17 2.19 Å | 0.0
2: C1-O2-C3-C4 -178°; O2-C3-C4-C5 -175°; C3-C4-C5-C6 -60°; C8-C9-S10-N11 -54°; C9-S10-N11-H39 -122°; C4 on C5 equatorial; S10 on C9 equatorial; C15 on C14 equatorial | 3.5
3: C1-O2-C3-C4 179°; O2-C3-C4-C5 85°; C3-C4-C5-C6 -48°; C8-C9-S10-N11 73°; C9-S10-N11-H39 103°; C4 on C5 equatorial; S10 on C9 equatorial; C15 on C14 equatorial | 4.7
4: C1-O2-C3-C4 -83°; O2-C3-C4-C5 -58°; C3-C4-C5-C6 -39°; C8-C9-S10-N11 68°; C9-S10-N11-H39 109° | 23.5
5: C1-O2-C3-C4 -180°; O2-C3-C4-C5 65°; C3-C4-C5-C6 40°; C8-C9-S10-N11 -62°; C9-S10-N11-H39 115° | 25.2

O=CNNc1nocc1/C=N/O

1: O1-C2-N3-N4 12°; C2-N3-N4-C5 66°; N3-N4-C5-N6 26°; C8-C9-C10-N11 -176°; C10-N11-O12-H18 -179°; hydrogen bond N4-H···N11 2.25 Å | 0.0
2: O1-C2-N3-N4 9°; C2-N3-N4-C5 -121°; N3-N4-C5-N6 129°; C8-C9-C10-N11 179°; C10-N11-O12-H18 178°; hydrogen bond N3-H···N11 2.13 Å | 9.7
3: O1-C2-N3-N4 -165°; C2-N3-N4-C5 56°; N3-N4-C5-N6 -130°; C8-C9-C10-N11 -174°; C10-N11-O12-H18 178°; hydrogen bond N3-H···N11 2.24 Å | 16.3
4: O1-C2-N3-N4 -12°; C2-N3-N4-C5 -72°; N3-N4-C5-N6 -19°; C8-C9-C10-N11 9°; C10-N11-O12-H18 -179° | 17.1

O=CNNc1nocc1/C=N\O

1: O1-C2-N3-N4 13°; C2-N3-N4-C5 72°; N3-N4-C5-N6 19°; C8-C9-C10-N11 -2°; C10-N11-O12-H18 -179° | 0.0
2: O1-C2-N3-N4 8°; C2-N3-N4-C5 -127°; N3-N4-C5-N6 -22°; C8-C9-C10-N11 148°; C10-N11-O12-H18 -179°; hydrogen bond N4-H···O12 1.94 Å | 2.3
3: O1-C2-N3-N4 -166°; C2-N3-N4-C5 102°; N3-N4-C5-N6 -7°; C8-C9-C10-N11 5°; C10-N11-O12-H18 179° | 4.4
4: O1-C2-N3-N4 -172°; C2-N3-N4-C5 -131°; N3-N4-C5-N6 -128°; C8-C9-C10-N11 2°; C10-N11-O12-H18 180° | 4.9
5: O1-C2-N3-N4 169°; C2-N3-N4-C5 -61°; N3-N4-C5-N6 -12°; C8-C9-C10-N11 150°; C10-N11-O12-H18 -177°; hydrogen bond N4-H···O12 1.96 Å | 8.9

CSc1oc(C(F)(F)F)cc1[N+](=O)[O-]

1: C1-S2-C3-O4 0°; O4-C5-C6-F7 62°; C10-C11-N12-O13 180° | 0.0
2: C1-S2-C3-O4 -1°; O4-C5-C6-F7 -1°; C10-C11-N12-O13 1° | 7.6
3: C1-S2-C3-O4 118°; O4-C5-C6-F7 -180°; C10-C11-N12-O13 5° | 12.4